Computed conformers of CO[C@@H](N)c1ccc(F)c([C@@H](C)[C@@H](C)Cl)n1 (gas phase, atoms numbered as in the SMILES, hydrogens last, from a machine-learned potential, ±0.4 kJ/mol)

conformer	shape	ΔE (kJ/mol)
1	C1-O2-C3-N4 66°; O2-C3-N4-H21 -172°; O2-C3-C5-C6 -4°; C8-C10-C11-C12 116°; C10-C11-C13-C14 58°	0.0
2	C1-O2-C3-N4 170°; O2-C3-N4-H21 -50°; O2-C3-C5-C6 109°; C8-C10-C11-C12 114°; C10-C11-C13-C14 57°	0.3
3	C1-O2-C3-N4 168°; O2-C3-N4-H21 62°; O2-C3-C5-C6 -41°; C8-C10-C11-C12 108°; C10-C11-C13-C14 57°	0.4
4	C1-O2-C3-N4 -66°; O2-C3-N4-H21 -42°; O2-C3-C5-C6 72°; C8-C10-C11-C12 128°; C10-C11-C13-C14 -66°	5.4
5	C1-O2-C3-N4 144°; O2-C3-N4-H21 55°; O2-C3-C5-C6 -133°; C8-C10-C11-C12 109°; C10-C11-C13-C14 58°	7.7